## Deprotonation enthalpies, calculated (isolated molecules, 298.15 K, ±0.02 eV)

### CSc1c[nH]c2cc(Cc3ccccc3)ccc12

ion formed,atom,deprotonation enthalpy (eV)
CSc1c[n-]c2cc(Cc3ccccc3)ccc12,N,14.785

### CSc1c[nH]c2cc(Cl)ccc12

ion formed,atom,deprotonation enthalpy (eV)
CSc1c[n-]c2cc(Cl)ccc12,N,14.628

### CSc1c[nH]c2cc(F)ccc12

ion formed,atom,deprotonation enthalpy (eV)
CSc1c[n-]c2cc(F)ccc12,N,14.717

### CSc1c[nH]c2cc(N)ccc12

ion formed,atom,deprotonation enthalpy (eV)
CSc1c[n-]c2cc(N)ccc12,N,14.962
CSc1c[nH]c2cc([NH-])ccc12,N,15.818